# Computed tautomeric equilibria (isolated molecules, 298.15 K, machine-learned potential, ±0.6 kcal/mol)

tautomer A: tautomer B, ΔH (A to B) (kcal/mol), ΔG (A to B) (kcal/mol)
CC(O)=C1CCCC(C(C)(C)C)O1: CC(=O)C1CCCC(C(C)(C)C)O1, -11.9, -11.8
C=C(O)C1CCCC(C(C)(C)C)O1: CC(=O)C1CCCC(C(C)(C)C)O1, -11.9, -12.3
C#CN=C(O)C1(N(C)C)CCSC(C(C)C)O1: C#CNC(=O)C1(N(C)C)CCSC(C(C)C)O1, -8.5, -8.7